# Heats of reaction, calculated (gas phase, 298.15 K, ±0.5 to 1 kcal/mol)

| reaction | type | ΔH (kcal/mol) | Gibbs energy of reaction (kcal/mol) |
| --- | --- | --- | --- |
| C#CCC(Br)C(=O)O → C#CC=CC(=O)O + Br | reverse of the addition of hydrogen bromide to the C=C bond | 10.2 | -0.3 |
| C#CC(O)CC(=O)O → C#CC=CC(=O)O + O | reverse of the addition of water to the C=C bond | 6.6 | -4.9 |
| C#CC1CC=CCC1C(=O)O → C#CC=CC(=O)O + C=CC=C | reverse of the Diels-Alder reaction with 1,3-butadiene | 36.5 | 21.9 |
| C#CC=CC(=O)NC + O → C#CC=CC(=O)O + CN | reverse of the condensation of the acid with methylamine | 7.1 | 6.9 |
| NC(=O)C(CCO)C(=O)NCCc1ccccc1 → N#CC(CCO)C(=O)NCCc1ccccc1 + O | reverse of the addition of water to the C≡N bond | 21.3 | 10.0 |
| N#CC(CCO)C(=O)O + NCCc1ccccc1 → N#CC(CCO)C(=O)NCCc1ccccc1 + O | reverse of the hydrolysis of the C(=O)-N bond | -12.5 | -8.3 |
| N#CC(CCO)C(=O)NCCc1cccc([N+](=O)[O-])c1 + O → N#CC(CCO)C(=O)NCCc1ccccc1 + O[N+](=O)[O-] | reverse of the nitration of the aromatic ring with nitric acid | 29.7 | 28.3 |
| N#CC(CCO)C(=O)NCCc1cccc(Cl)c1 + Cl → N#CC(CCO)C(=O)NCCc1ccccc1 + ClCl | reverse of the chlorination of the aromatic ring | 28.5 | 28.8 |
| Cc1cc([N+](=O)[O-])cnc1S(C)(=O)=O + O → Cc1cccnc1S(C)(=O)=O + O[N+](=O)[O-] | reverse of the nitration of the aromatic ring with nitric acid | 26.7 | 25.4 |
| Cc1cccnc1S(=O)(=O)CCl + Cl → Cc1cccnc1S(C)(=O)=O + ClCl | reverse of the chlorination of a saturated carbon | 22.1 | 21.2 |
| Cc1c(Cl)ccnc1S(C)(=O)=O + Cl → Cc1cccnc1S(C)(=O)=O + ClCl | reverse of the chlorination of the aromatic ring | 28.1 | 27.8 |
| CS(=O)(=O)c1ncccc1CCl + Cl → Cc1cccnc1S(C)(=O)=O + ClCl | reverse of the chlorination of a saturated carbon | 25.6 | 24.9 |
| CC(=O)Oc1sc(C2CC2)cc1Cl + Cl → CC(=O)Oc1ccc(C2CC2)s1 + ClCl | reverse of the chlorination of the aromatic ring | 28.0 | 27.6 |
| CC(=O)Oc1ccc(C(C)C)s1 → CC(=O)Oc1ccc(C2CC2)s1 + [H][H] | reverse of the opening of the three-membered ring with hydrogen | 37.8 | 30.0 |
| CC(=O)Oc1ccc(C2(Cl)CC2)s1 + Cl → CC(=O)Oc1ccc(C2CC2)s1 + ClCl | reverse of the chlorination of a saturated carbon | 28.5 | 27.6 |
| CC(=O)Oc1cc(Cl)c(C2CC2)s1 + Cl → CC(=O)Oc1ccc(C2CC2)s1 + ClCl | reverse of the chlorination of the aromatic ring | 28.3 | 27.8 |